# Geometry (calculated, gas phase, Å, at the energy minimum)

## CS(=O)(=O)CC(=O)O/N=C/CC(=O)O, C6H9NO6S

23
CS(=O)(=O)CC(=O)O/N=C/CC(=O)O C6H9NO6S
H -1.061 2.685 -4.149
C -0.739 2.803 -3.117
O -1.906 0.557 -2.519
C -0.056 1.287 -0.299
H -0.551 -1.907 1.454
H 1.401 -3.612 0.918
H -2.145 1.681 0.131
H -1.161 3.120 -0.261
O 0.664 -2.752 3.754
O 2.513 -3.927 3.273
C 1.497 -3.104 2.963
O -0.321 0.166 0.413
O 1.008 1.615 -0.734
C 0.483 -1.708 1.193
S -1.940 1.942 -2.157
N 0.839 -0.631 0.618
H 2.527 -2.311 1.267
H -0.746 3.851 -2.833
H 2.416 -4.147 4.208
C -1.332 2.068 -0.479
C 1.542 -2.706 1.511
O -3.169 2.675 -2.197
H 0.236 2.354 -2.957

Rotational constants (GHz): 2.003, 0.193, 0.189

## CS(=O)(=O)CC(=O)O/N=C\CC(=O)O, C6H9NO6S

23
CS(=O)(=O)CC(=O)O/N=C\CC(=O)O C6H9NO6S
O -1.699 0.585 -0.323
H -0.893 1.095 1.788
O 0.725 1.842 1.353
H 0.115 1.765 -1.326
H 1.087 3.258 -1.117
H 3.022 -0.224 -0.237
H -2.258 -1.944 1.642
H 2.023 -0.497 1.222
C 1.114 2.173 -1.193
S 1.747 1.642 0.358
H 1.789 1.856 -1.982
H -2.501 -2.991 -0.971
C -1.819 -0.085 0.673
N -0.632 -2.427 -0.789
C 1.058 -0.862 -0.695
O -1.446 0.297 1.889
O 1.062 -0.789 -1.887
O 3.033 2.228 0.575
C 2.031 -0.129 0.198
H -3.492 -1.381 0.517
C -2.418 -1.474 0.673
C -1.845 -2.335 -0.413
O 0.198 -1.601 0.044

Rotational constants (GHz): 1.087, 0.489, 0.403

## CS(=O)(=O)CC(=O)O/N=C\CF, C5H8FNO4S

20
CS(=O)(=O)CC(=O)O/N=C\CF C5H8FNO4S
O -0.761 1.131 1.726
C 1.017 1.455 0.150
O 0.652 -0.576 1.225
H 1.098 2.499 0.440
C -1.213 2.349 -1.276
C -0.228 -2.539 1.601
C 0.190 0.690 1.151
C 0.268 -2.948 0.251
F -0.162 -4.237 0.003
O 1.128 2.042 -2.376
H -0.116 -2.283 -0.523
H -1.810 1.945 -0.464
H 2.002 1.017 0.001
N -0.113 -1.388 2.131
S 0.246 1.380 -1.465
H -0.928 3.380 -1.085
O -0.140 0.017 -1.690
H -0.748 -3.271 2.206
H 1.357 -2.932 0.218
H -1.739 2.268 -2.225

Rotational constants (GHz): 1.340, 0.478, 0.397

## CS(=O)(=O)CC(=O)O/N=C\[SiH3], C4H9NO4SSi

20
CS(=O)(=O)CC(=O)O/N=C\[SiH3] C4H9NO4SSi
H -1.830 -1.409 -3.451
N -1.819 -0.738 -1.612
Si 0.200 0.281 -3.312
C -1.305 -0.733 -2.782
C 0.929 -0.851 2.873
H 1.907 -1.261 3.114
H -0.119 1.713 -3.202
S 1.239 0.424 1.697
O 1.807 -0.166 0.522
C -1.161 -0.043 0.508
O -1.701 -0.980 1.018
O 1.900 1.508 2.358
H 0.457 -0.064 -4.721
O -1.097 0.220 -0.817
H -0.915 1.278 2.176
H -0.205 1.900 0.656
C -0.394 1.014 1.259
H 0.289 -1.605 2.425
H 1.346 -0.077 -2.465
H 0.472 -0.413 3.755

Rotational constants (GHz): 1.472, 0.493, 0.413

## CS(=O)(=O)CC(=O)O/N=C\c1ccc(C#N)cc1, C11H10N2O4S

28
CS(=O)(=O)CC(=O)O/N=C\c1ccc(C#N)cc1 C11H10N2O4S
O -1.832 -0.649 -1.305
C -0.287 1.188 3.583
H 2.659 2.392 -0.013
C -0.837 0.718 2.389
H -1.144 -0.523 -4.049
H -2.832 -1.104 -3.893
S -1.551 -1.802 -2.113
H -1.551 -2.231 -4.422
C 0.983 1.767 3.594
C 0.205 -2.121 -1.983
H -0.560 0.443 0.295
H 1.398 2.138 4.519
C -1.032 1.088 4.805
C -1.781 -1.368 -3.804
C 1.163 1.371 1.213
O 1.285 -0.327 -0.965
C 0.994 -0.851 -2.178
H -1.827 0.287 2.387
H 0.473 -2.852 -2.742
O 1.264 -0.376 -3.241
C 1.692 1.868 2.408
N 2.090 0.840 -1.060
H 0.330 -2.538 -0.986
C -0.115 0.803 1.208
O -2.218 -3.041 -1.857
H 2.671 2.328 2.409
N -1.628 1.012 5.795
C 1.987 1.540 0.006

Rotational constants (GHz): 0.647, 0.205, 0.163

## C[S@](=O)/C=N/OC(=O)CC#N, C5H6N2O3S

17
C[S@](=O)/C=N/OC(=O)CC#N C5H6N2O3S
H -1.584 0.765 -1.421
H -0.233 -0.581 2.678
C -0.281 -1.511 2.115
C -1.322 -1.383 1.098
H -0.493 1.022 -2.833
N 0.788 0.222 0.466
O 1.027 3.152 -1.811
C -1.030 1.494 -2.012
H 1.841 0.536 -1.318
C 1.078 0.836 -0.603
H -1.694 2.266 -2.393
S 0.152 2.336 -0.948
H -0.515 -2.333 2.785
C 1.085 -1.818 1.518
O 1.731 -2.777 1.804
O 1.581 -0.944 0.593
N -2.134 -1.283 0.282

Rotational constants (GHz): 1.818, 0.531, 0.439